**Conformers, computed (isolated molecules, atoms numbered as in the SMILES, hydrogens last, machine-learned potential, ±0.4 kJ/mol)**

C(=C/[C@H]1CCSO1)/[C@@H]1C[C@H]2CNCC[C@H]2CN1:

{"conformer": "1", "shape": "C1-C2-C3-C4 89°; C2-C1-C8-C9 -155°", "relative_energy_kj_per_mol": 0.00}
{"conformer": "2", "shape": "C1-C2-C3-C4 168°; C2-C1-C8-C9 -156°", "relative_energy_kj_per_mol": 0.34}
{"conformer": "3", "shape": "C1-C2-C3-C4 86°; C2-C1-C8-C9 -138°", "relative_energy_kj_per_mol": 0.93}
{"conformer": "4", "shape": "C1-C2-C3-C4 97°; C2-C1-C8-C9 103°", "relative_energy_kj_per_mol": 1.23}
{"conformer": "5", "shape": "C1-C2-C3-C4 146°; C2-C1-C8-C9 159°", "relative_energy_kj_per_mol": 2.86}

COC(=O)CC#CC1CC1:

{"conformer": "1", "shape": "C1-O2-C3-O4 0°; O2-C3-C5-C6 180°", "relative_energy_kj_per_mol": 0.00}
{"conformer": "2", "shape": "C1-O2-C3-O4 1°; O2-C3-C5-C6 59°", "relative_energy_kj_per_mol": 1.31}
{"conformer": "3", "shape": "C1-O2-C3-O4 1°; O2-C3-C5-C6 61°", "relative_energy_kj_per_mol": 1.38}
{"conformer": "4", "shape": "C1-O2-C3-O4 2°; O2-C3-C5-C6 61°", "relative_energy_kj_per_mol": 1.39}
{"conformer": "5", "shape": "C1-O2-C3-O4 0°; O2-C3-C5-C6 180°", "relative_energy_kj_per_mol": 1.45}

CC(C)N1CC[C@@H](C=O)CC1=O:

{"conformer": "1", "shape": "C1-C2-N4-C5 80°; C6-C7-C8-O9 -15°", "relative_energy_kj_per_mol": 0.00}
{"conformer": "2", "shape": "C1-C2-N4-C5 -53°; C6-C7-C8-O9 -2°", "relative_energy_kj_per_mol": 0.59}
{"conformer": "3", "shape": "C1-C2-N4-C5 -72°; C6-C7-C8-O9 115°", "relative_energy_kj_per_mol": 2.97}
{"conformer": "4", "shape": "C1-C2-N4-C5 -128°; C6-C7-C8-O9 -1°", "relative_energy_kj_per_mol": 4.35}
{"conformer": "5", "shape": "C1-C2-N4-C5 63°; C6-C7-C8-O9 -4°", "relative_energy_kj_per_mol": 5.05}

COC[C@@H](CC(=O)O)C(=O)O:

{"conformer": "1", "shape": "C1-O2-C3-C4 -178°; O2-C3-C4-C5 -63°; C3-C4-C5-C6 -72°; C4-C5-C6-O7 -10°; C5-C6-O8-H20 178°", "relative_energy_kj_per_mol": 0.00}
{"conformer": "2", "shape": "C1-O2-C3-C4 180°; O2-C3-C4-C5 62°; C3-C4-C5-C6 -175°; C4-C5-C6-O7 7°; C5-C6-O8-H20 -180°", "relative_energy_kj_per_mol": 0.83}
{"conformer": "3", "shape": "C1-O2-C3-C4 179°; O2-C3-C4-C5 62°; C3-C4-C5-C6 -160°; C4-C5-C6-O7 -9°; C5-C6-O8-H20 179°; hydrogen bond O11-H···O7 1.81 Å", "relative_energy_kj_per_mol": 3.46}
{"conformer": "4", "shape": "C1-O2-C3-C4 175°; O2-C3-C4-C5 170°; C3-C4-C5-C6 -166°; C4-C5-C6-O7 28°; C5-C6-O8-H20 -178°; hydrogen bond O11-H···O2 1.82 Å", "relative_energy_kj_per_mol": 5.10}
{"conformer": "5", "shape": "C1-O2-C3-C4 178°; O2-C3-C4-C5 60°; C3-C4-C5-C6 -174°; C4-C5-C6-O7 7°; C5-C6-O8-H20 -179°", "relative_energy_kj_per_mol": 5.82}